Conformers of C=C/C=C(/C=C)C(=O)Cc1ccccc1, computed (isolated molecules, atoms numbered as in the SMILES, hydrogens last, ±0.4 kJ/mol)

| conformer | shape | ΔE (kJ/mol) |
| --- | --- | --- |
| 1 | C1-C2-C3-C4 178°; C3-C4-C5-C6 -174°; C3-C4-C7-O8 75°; C4-C7-C9-C10 81°; C7-C9-C10-C11 79° | 0.00 |
| 2 | C1-C2-C3-C4 178°; C3-C4-C5-C6 -178°; C3-C4-C7-O8 112°; C4-C7-C9-C10 -70°; C7-C9-C10-C11 -79° | 2.64 |
| 3 | C1-C2-C3-C4 178°; C3-C4-C5-C6 -171°; C3-C4-C7-O8 64°; C4-C7-C9-C10 -137°; C7-C9-C10-C11 -64° | 5.49 |